Isomers of C9H14O2, calculated (gas phase, 298.15 K, ±0.2 kcal/mol)

| isomer | enthalpy above the lowest of these (kcal/mol) |
| --- | --- |
| CC(=O)C[C@@H](O)/C=C\C1CC1 | 1.4 |
| CC(=O)C[C@@H](O)/C=C/C1CC1 | 0.0 |